Reaction enthalpies from bond strengths, computed (isolated molecules, 298.15 K, bond dissociation enthalpies in kcal/mol, ±0.6 kcal/mol):

COC(=O)c1cocc1F + [H][H] → COC(=O)c1ccoc1 + F; broken C-F in COC(=O)c1cocc1F 126.2, H-H in [H][H] 104.1; formed C-H in COC(=O)c1ccoc1 121.4, F-H in F 136.3; ΔH 230.3 - 257.7 = -27.4 kcal/mol

NC(Cc1ccco1)c1ccncc1 + O → OC(Cc1ccco1)c1ccncc1 + N; broken C-N in NC(Cc1ccco1)c1ccncc1 77.4, O-H in O 118.6; formed C-O in OC(Cc1ccco1)c1ccncc1 86.0, N-H in N 107.2; ΔH 196.0 - 193.2 = 2.8 kcal/mol